# Computed electron affinities of radicals (isolated molecules, 298.15 K, from a machine-learned potential, ±0.4 kcal/mol)

radical: anion | electron affinity (kcal/mol)
[NH]NC1CCSC1: [NH-]NC1CCSC1 | 6.9
N[N]C1CCSC1: N[N-]C1CCSC1 | 10.4
[NH]c1cc[nH]c1: [NH-]c1cc[nH]c1 | 15.6
NC1CC(N[O])CO1: NC1CC(N[O-])CO1 | 17.7
NC1CC([N]O)CO1: NC1CC([N-]O)CO1 | 18.8
NC(=O)[CH]OCF: NC(=O)[CH-]OCF | 34.5
C=CCC(=O)[CH]O: C=CCC(=O)[CH-]O | 35.5
NC1=C[N]C=C1: Nc1cc[n-]c1 | 38.1
[NH]C1CC(NO)CO1: [NH-]C1CC(NO)CO1 | 38.6
NCCC([O])=CS: NCCC([O-])=CS | 41.0
NCCC(O)=C[S]: NCCC(O)=C[S-] | 49.0
C=C[CH]C(=O)CO: C=C[CH-]C(=O)CO | 49.9
CCNC(=O)OCC[O]: CCNC(=O)OCC[O-] | 50.5
C=CCC(=O)C[O]: C=CCC(=O)C[O-] | 56.5
CCC1=NC=C[N]1: CCc1ncc[n-]1 | 56.9
CC[N]C(=O)OCCO: CC[N-]C(=O)OCCO | 69.9
[NH]C(=O)COCF: [NH-]C(=O)COCF | 75.0
N#C[CH]C(=S)CBr: N#C[CH-]C(=S)CBr | 76.5
O=C(O)[CH]C(=O)C(F)F: O=C(O)[CH-]C(=O)C(F)F | 86.9
[O]C(=O)CC(=O)C(F)F: O=C([O-])CC(=O)C(F)F | 97.3